## Heats of reaction, calculated (isolated molecules, 298.15 K, from a machine-learned potential, ±0.6 kcal/mol)

reaction: type, heat of reaction (kcal/mol), Gibbs energy of reaction (kcal/mol)
- CCC(=O)OC[N+](=O)[O-] + 3 [H][H] -> CCC(=O)OCN + 2 O: reduction of the nitro group with hydrogen, -110.0, -107.0
- CCC(=O)OC[N+](=O)[O-] + ClCl -> CCC(=O)OC(Cl)[N+](=O)[O-] + Cl: chlorination of a saturated carbon, -23.0, -22.5
- CCC(=O)OC[N+](=O)[O-] + O -> CCC(=O)O + O=[N+]([O-])CO: hydrolysis of the C(=O)-O bond, 0.3, -1.4
- CCC(=O)OC[N+](=O)[O-] + ClCl -> O=C(CCCl)OC[N+](=O)[O-] + Cl: chlorination of a saturated carbon, -27.0, -26.0
- CCCC(=O)OCCO + ClCl -> CCC(Cl)C(=O)OCCO + Cl: chlorination of a saturated carbon, -26.7, -26.3
- CCCC(=O)OCCO + ClCl -> CCCC(=O)OC(Cl)CO + Cl: chlorination of a saturated carbon, -30.2, -30.3
- CCCC(=O)OCCO + C -> CCCC(=O)OC + CCO: exchange of groups with methane, 5.7, 3.0
- CCCC(=O)OCCO -> CCCC(=O)OCC=O + [H][H]: loss of hydrogen from the alcohol, 20.0, 11.1